Conformers, calculated (isolated molecules, atoms numbered as in the SMILES, hydrogens last, machine-learned potential, ±0.4 kJ/mol)

c1cc2c([nH]1)C[C@H]1CCCCN[C@@H]1C2

| conformer | shape | ΔE (kJ/mol) |
| --- | --- | --- |
| 1 | differs in other angles | 0.00 |
| 2 | differs in other angles | 2.77 |
| 3 | differs in other angles | 7.82 |
| 4 | differs in other angles | 17.36 |
| 5 | differs in other angles | 32.20 |

C=CCN/C=C\CC

| conformer | shape | ΔE (kJ/mol) |
| --- | --- | --- |
| 1 | C1-C2-C3-N4 2°; C2-C3-N4-C5 -74°; C3-N4-C5-C6 150°; C5-C6-C7-C8 85° | 0.00 |
| 2 | C1-C2-C3-N4 1°; C2-C3-N4-C5 -74°; C3-N4-C5-C6 150°; C5-C6-C7-C8 -153° | 0.25 |
| 3 | C1-C2-C3-N4 -122°; C2-C3-N4-C5 -168°; C3-N4-C5-C6 -146°; C5-C6-C7-C8 -86° | 1.13 |
| 4 | C1-C2-C3-N4 -122°; C2-C3-N4-C5 -169°; C3-N4-C5-C6 -145°; C5-C6-C7-C8 145° | 1.57 |
| 5 | C1-C2-C3-N4 -123°; C2-C3-N4-C5 -72°; C3-N4-C5-C6 147°; C5-C6-C7-C8 -124° | 2.26 |

C[C@H](c1ccoc1)P(C)C

| conformer | shape | ΔE (kJ/mol) |
| --- | --- | --- |
| 1 | C1-C2-C3-C4 -60°; C1-C2-P8-C9 -71° | 0.00 |
| 2 | C1-C2-C3-C4 -42°; C1-C2-P8-C9 179° | 1.79 |
| 3 | C1-C2-C3-C4 132°; C1-C2-P8-C9 -73° | 3.16 |
| 4 | C1-C2-C3-C4 174°; C1-C2-P8-C9 54° | 4.80 |